Distorted molecules, computed positions (Å) and forces (eV/Å, ±0.009). Atoms in the order of the SMILES, hydrogens last

C#CC[C@@H](O)CC#N

Energy above the relaxed shape: 1.517 eV

atom x y z Fx Fy Fz
C1 2.419 0.828 0.748 -0.062 0.000 0.007
C2 1.224 0.762 0.897 0.039 0.000 -0.002
C3 -0.234 0.688 0.975 0.010 -0.014 -0.002
C4 -0.835 0.363 -0.395 0.029 -0.060 -0.048
O5 -0.459 1.316 -1.363 -0.009 0.014 0.014
C6 -0.452 -1.040 -0.881 -0.011 -0.018 -0.023
C7 -0.955 -2.078 0.016 9.142 17.286 -16.353
N8 -1.321 -2.766 0.670 -9.154 -17.262 16.380
H9 3.475 0.887 0.658 0.023 -0.001 -0.002
H10 -0.627 1.646 1.309 -0.010 0.013 0.007
H11 -0.532 -0.069 1.701 -0.001 0.006 0.007
H12 -1.919 0.425 -0.317 -0.004 0.005 0.003
H13 0.492 1.449 -1.290 0.000 -0.003 -0.006
H14 0.634 -1.123 -0.946 -0.019 0.014 -0.009
H15 -0.866 -1.192 -1.876 0.027 0.022 0.027

C#CCCP(=O)(O)O

Energy above the relaxed shape: 1.805 eV

atom x y z Fx Fy Fz
C1 2.039 1.622 -0.577 13.249 3.897 -11.335
C2 1.246 1.380 0.141 -11.723 -4.443 11.491
C3 0.185 0.952 1.142 -1.636 3.797 -3.165
C4 -0.329 -0.426 1.053 3.372 -2.459 -2.748
P5 -0.920 -0.901 -0.624 0.071 4.801 -0.037
O6 -1.963 0.062 -1.014 0.211 -0.167 -0.179
O7 0.335 -0.980 -1.606 1.309 2.119 0.664
O8 -1.429 -2.312 -0.555 0.216 -3.444 0.482
H9 2.946 1.850 -1.228 -2.124 -0.408 1.290
H10 0.405 1.174 2.146 0.880 0.434 1.088
H11 -0.694 1.701 0.860 1.435 -1.517 0.718
H12 0.573 -1.118 1.215 -1.489 0.552 0.465
H13 -1.109 -0.526 1.719 -1.503 -0.718 1.492
H14 0.880 -0.082 -1.570 -1.680 -2.566 0.012
H15 -2.323 -2.454 -0.831 -0.586 0.123 -0.239

CC(C)(C)c1cc(C(F)F)no1

Energy above the relaxed shape: 5.048 eV

atom x y z Fx Fy Fz
C1 0.779 0.484 2.099 -2.608 3.238 -4.454
C2 1.090 0.570 0.383 -2.087 4.849 5.288
C3 1.327 2.115 -0.033 -0.069 -2.638 2.767
C4 2.193 -0.185 0.245 10.074 -6.596 0.161
C5 0.051 0.040 -0.373 -9.305 -4.019 7.579
C6 -1.243 -0.626 0.031 3.138 1.636 -1.218
C7 -1.848 -1.040 -1.222 -2.194 0.201 10.591
C8 -3.181 -1.626 -1.401 4.269 -3.933 -3.543
F9 -3.170 -2.875 -0.767 -0.584 1.214 -0.225
F10 -4.139 -0.907 -1.078 -3.859 2.619 2.358
N11 -1.116 -0.674 -2.078 5.134 1.788 -9.528
O12 0.039 -0.097 -1.564 1.320 0.172 -9.253
H13 -0.196 1.026 2.201 0.888 -0.055 0.223
H14 0.597 -0.421 2.519 -0.179 -3.187 0.428
H15 1.533 0.959 2.636 1.382 1.054 0.526
H16 1.542 2.095 -1.067 -0.024 0.579 -1.062
H17 2.186 2.414 0.587 -0.381 0.290 -0.494
H18 0.399 2.542 0.326 0.074 0.870 -0.595
H19 2.177 -1.370 0.554 -0.698 2.799 -0.266
H20 3.189 0.173 0.902 -2.618 -0.581 -1.729
H21 2.581 -0.357 -0.789 -0.246 0.757 0.427
H22 -1.614 -0.659 0.983 -0.903 -0.304 2.148
H23 -3.205 -1.777 -2.482 -0.521 -0.753 -0.130

C/C(O)=C/C(=O)CC1CCC1

Energy above the relaxed shape: 5.288 eV

atom x y z Fx Fy Fz
C1 -3.086 3.263 0.003 -2.732 -3.105 -4.648
C2 -1.837 2.487 0.118 -2.074 6.530 4.746
O3 -1.059 3.072 1.056 -3.746 2.264 -1.130
C4 -1.571 1.360 -0.406 -3.171 -4.179 -6.059
C5 -0.405 0.773 -0.127 5.689 -2.545 3.026
O6 0.339 1.276 0.753 0.999 -0.648 -0.559
C7 0.100 -0.568 -0.611 -3.034 5.694 -7.131
C8 1.329 -1.045 -0.313 8.169 -3.570 2.866
C9 1.824 -2.645 -0.899 7.064 8.194 3.225
C10 2.469 -2.877 0.528 -0.982 -1.199 0.645
C11 1.519 -1.677 1.133 1.959 -1.742 -1.233
H12 -3.078 4.188 -0.503 0.841 1.410 0.064
H13 -3.851 3.254 0.742 0.236 -0.029 1.318
H14 -3.668 2.654 -0.872 0.926 1.127 1.766
H15 -0.317 2.533 0.998 3.640 -1.929 0.880
H16 -2.192 0.881 -1.256 0.756 1.101 1.721
H17 -0.661 -1.198 -0.495 -3.042 -3.022 0.390
H18 0.074 -0.331 -1.970 -0.109 -0.792 3.451
H19 2.278 -0.357 -0.370 -2.100 -0.949 -0.601
H20 1.043 -3.087 -1.089 -8.023 -5.012 -1.367
H21 2.340 -2.470 -1.821 1.004 -0.355 -0.224
H22 2.261 -4.024 0.920 0.617 3.003 -0.744
H23 3.578 -2.625 0.697 -1.713 -0.431 -0.719
H24 0.599 -2.116 1.462 -0.520 -0.079 0.500
H25 2.066 -1.135 1.910 -0.653 0.264 -0.184

C=C(/C=C/C#CC)C(C)(C)C

Energy above the relaxed shape: 0.418 eV

atom x y z Fx Fy Fz
C1 -0.670 -0.367 -2.254 -0.857 -0.089 -0.518
C2 -0.691 -0.213 -0.930 0.393 -0.486 1.269
C3 0.479 0.385 -0.266 -1.253 2.005 1.690
C4 1.753 0.247 -0.597 -0.338 -1.407 -1.397
C5 2.829 0.861 0.005 2.986 1.911 1.884
C6 3.798 1.407 0.542 -1.763 -0.852 -1.244
C7 4.940 2.074 1.149 -1.331 1.567 0.294
C8 -1.817 -0.697 0.048 0.429 0.733 -2.027
C9 -2.882 -1.435 -0.743 0.033 -0.702 0.116
C10 -1.256 -1.619 1.086 2.439 0.783 0.556
C11 -2.460 0.533 0.670 1.065 0.729 0.628
H12 0.103 0.080 -2.869 0.009 -0.166 0.143
H13 -1.500 -0.859 -2.762 0.332 0.150 0.024
H14 0.300 1.119 0.580 -0.030 -1.061 -0.925
H15 1.974 -0.438 -1.401 0.168 -0.192 -0.221
H16 5.772 1.451 1.147 1.519 -1.080 0.011
H17 5.212 3.025 0.649 -0.291 -0.576 0.112
H18 4.693 2.323 2.188 0.149 -0.038 -0.179
H19 -3.354 -0.837 -1.510 -0.122 0.300 -0.079
H20 -2.464 -2.321 -1.235 -0.036 0.127 0.116
H21 -3.642 -1.783 -0.045 -0.162 -0.001 -0.072
H22 -0.442 -1.086 1.680 -1.054 -0.611 -0.568
H23 -2.008 -1.936 1.768 -0.621 -0.391 0.528
H24 -0.742 -2.472 0.629 -0.330 -0.013 0.063
H25 -1.734 1.109 1.327 -0.860 -0.587 -0.882
H26 -2.873 1.191 -0.106 0.121 -0.115 0.313
H27 -3.243 0.178 1.312 -0.595 0.062 0.364

C#CCc1cccc(CCO)c1

Energy above the relaxed shape: 2.154 eV

atom x y z Fx Fy Fz
C1 3.776 -0.788 0.090 -11.195 -1.954 9.241
C2 2.782 -0.917 1.005 7.672 0.701 -6.499
C3 1.676 -1.170 1.932 0.675 2.088 -1.155
C4 0.386 -0.767 1.284 -1.826 -1.408 1.869
C5 -0.836 -1.446 1.675 3.157 0.629 -0.412
C6 -2.031 -1.074 1.164 -3.084 -1.371 1.410
C7 -2.126 0.016 0.345 0.504 2.394 -2.862
C8 -0.944 0.738 -0.099 0.274 -2.663 1.763
C9 -0.994 1.778 -1.164 -1.324 2.311 3.459
C10 -0.769 1.294 -2.526 -3.179 -0.096 -0.999
O11 0.463 0.752 -2.714 1.461 -0.857 -0.336
C12 0.337 0.299 0.462 -2.912 1.472 -1.932
H13 4.580 -0.579 -0.411 3.986 1.042 -2.624
H14 1.703 -2.157 2.219 -0.160 -2.413 0.554
H15 1.900 -0.595 2.823 -0.255 0.288 0.269
H16 -0.674 -2.250 2.350 -0.393 -0.649 0.449
H17 -3.012 -1.627 1.504 2.089 1.098 -0.795
H18 -3.108 0.301 -0.140 1.195 -0.311 0.797
H19 -2.041 2.262 -0.963 1.755 -0.512 -1.096
H20 -0.223 2.546 -0.886 -0.642 -0.433 -0.415
H21 -1.636 0.606 -2.752 0.919 0.107 -0.036
H22 -0.965 2.145 -3.181 0.680 -0.128 -0.333
H23 0.561 -0.027 -2.147 -0.067 0.374 -0.214
H24 1.207 0.823 0.147 0.669 0.292 -0.103